# Vibrations (calculated, gas phase, harmonic)

## C#C/C=C/C(N)=O, C5H5NO

Frequencies (harmonic, cm-1): 94, 124, 124, 137, 265, 400, 409, 518, 568, 633, 642, 650, 729, 872, 926, 986, 1016, 1096, 1243, 1313, 1390, 1628, 1674, 1762, 2160, 3178, 3184, 3465, 3617, 3758
Zero-point energy: 55.1 kcal/mol
Entropy at 298.15 K (vibrations below 60 cm^-1 counted as 60): 361.5 J/(mol K)
Rotational constants (GHz): 9.991, 1.220, 1.087

## C#C/C=C\CC#C, C7H6

Frequencies (harmonic, cm-1): 37, 126, 161, 269, 320, 350, 442, 552, 624, 644, 650, 656, 663, 746, 912, 936, 978, 988, 1077, 1220, 1266, 1323, 1424, 1473, 1672, 2158, 2179, 3037, 3096, 3176, 3194, 3462, 3466
Zero-point energy: 61.9 kcal/mol
Entropy at 298.15 K (vibrations below 60 cm^-1 counted as 60): 357.6 J/(mol K)
Rotational constants (GHz): 6.737, 1.316, 1.184

## C#C/C=C/CC=C, C7H8

Frequencies (harmonic, cm-1): 65, 84, 131, 170, 316, 336, 430, 460, 533, 617, 654, 673, 823, 892, 939, 943, 983, 1018, 1036, 1074, 1148, 1239, 1294, 1320, 1327, 1347, 1457, 1481, 1679, 1694, 2160, 3031, 3079, 3143, 3157, 3159, 3168, 3238, 3467
Zero-point energy: 76.9 kcal/mol
Entropy at 298.15 K (vibrations below 60 cm^-1 counted as 60): 367.2 J/(mol K)
Rotational constants (GHz): 11.901, 0.960, 0.928